**Geometry (computed, isolated molecules, Å, at the energy minimum)**

**ON[C@H]1CS[C@H](O)N(/C=C/c2cccc3ccccc23)C1, C16H18N2O2S**

Rotational constants (GHz): 0.445, 0.171, 0.136

39
ON[C@H]1CS[C@H](O)N(/C=C/c2cccc3ccccc23)C1 C16H18N2O2S
S 2.22 -0.74 -3.20
C 1.26 1.91 -1.70
H 0.72 2.47 -0.94
H -2.33 2.50 -2.36
C 1.03 0.51 -3.78
C -0.60 -2.27 3.83
C -2.98 -1.96 3.25
H -0.26 0.43 -2.07
H -0.12 1.14 0.35
C 0.72 -1.99 3.59
O -1.42 2.70 -2.14
H 3.50 1.21 -2.63
C -1.61 -1.69 3.01
C -2.27 -0.31 1.12
H 0.33 -0.02 -4.42
N 2.20 0.99 -1.07
H 1.48 -2.42 4.22
H 4.58 0.20 -0.87
C 0.29 1.19 -2.63
H 1.84 2.63 -2.29
C 0.55 0.32 0.61
H -0.21 2.86 -3.65
H -3.24 -2.61 4.07
H -0.90 -2.91 4.65
C -3.59 -0.58 1.38
H -5.00 -1.63 2.65
C 0.15 -0.56 1.71
C 1.69 0.15 -0.08
C 1.09 -1.13 2.54
H -4.36 -0.16 0.74
C -3.95 -1.42 2.45
N -0.70 2.08 -3.23
H 2.33 -0.70 0.13
O 4.07 -0.39 -1.44
C 3.08 0.39 -2.04
C -1.24 -0.84 1.94
H -2.02 0.32 0.28
H 2.13 -0.89 2.40
H 1.55 1.25 -4.39

**ON[C@H]1CS[C@@H](O)N(/C=C\c2cccc3ccccc23)C1, C16H18N2O2S**

Rotational constants (GHz): 0.425, 0.228, 0.194

39
ON[C@H]1CS[C@@H](O)N(/C=C\c2cccc3ccccc23)C1 C16H18N2O2S
C 0.99 3.09 0.27
H -4.00 0.01 -0.23
C 0.88 -0.71 -1.68
C 0.89 -3.51 1.49
C 0.07 -0.93 -2.77
H 0.91 -4.23 2.29
C 1.69 -1.40 0.57
H -1.41 -3.84 -1.82
N 0.98 1.67 0.40
H -2.75 1.11 1.69
C -0.21 1.10 1.01
C -1.45 1.36 0.16
H -1.88 3.30 1.00
C 2.23 1.09 0.64
H -1.30 0.91 -0.82
C -1.71 2.85 0.01
H -0.35 1.52 2.01
C 0.88 -1.61 -0.59
H 0.69 4.61 1.45
H 3.03 1.81 0.76
H 1.52 0.15 -1.65
H 1.91 3.39 -0.23
O 0.91 3.68 1.56
H -0.08 0.03 1.12
H 2.33 -2.21 2.43
C 1.70 -2.36 1.56
H 3.59 -0.41 0.98
C -0.78 -2.06 -2.82
C 2.55 -0.21 0.72
H -0.57 -4.57 0.35
O -3.74 0.90 0.04
C 0.06 -3.70 0.41
H -1.41 -2.22 -3.68
N -2.55 0.65 0.81
S -0.34 3.69 -0.81
C 0.05 -2.76 -0.65
C -0.78 -2.96 -1.78
H 0.08 -0.24 -3.60
H -2.59 3.03 -0.60

**O=C1NC(=O)[C@H](c2ccncc2)[C@@H]1CCl, C10H9ClN2O2**

Rotational constants (GHz): 0.648, 0.501, 0.360

24
O=C1NC(=O)[C@H](c2ccncc2)[C@@H]1CCl C10H9ClN2O2
C -0.47 0.53 -0.59
C -1.38 -0.52 -0.54
N -1.90 -0.25 -2.87
H -0.87 -0.25 3.47
H 1.17 -1.52 -0.55
C 1.39 -0.09 1.07
O -1.40 1.90 2.06
H 2.57 -1.79 0.51
C -0.58 1.06 1.84
C 0.72 -0.83 2.22
C 1.95 -1.04 0.03
H -1.58 -1.06 0.38
H -0.90 1.25 -3.86
N -0.33 -0.05 2.64
H 0.41 1.99 -1.90
H 2.23 0.44 1.52
H -2.78 -1.68 -1.68
C -2.07 -0.87 -1.70
O 1.06 -1.88 2.71
H 0.78 1.92 0.43
Cl 2.98 -0.14 -1.12
C -1.03 0.75 -2.91
C 0.34 0.95 0.62
C -0.29 1.18 -1.80

**NCC(=O)[C@H](O)C=O, C4H7NO3**

Rotational constants (GHz): 3.774, 1.262, 1.116

15
NCC(=O)[C@H](O)C=O C4H7NO3
H 1.99 0.08 2.07
H -2.39 0.44 -0.67
O -2.50 -1.58 -0.46
H 2.64 1.14 1.06
N 1.84 0.98 1.65
H -0.24 0.83 1.48
H -0.71 -2.45 -0.86
C 0.59 -0.14 -0.21
O 1.48 -0.94 -0.37
O -1.54 0.84 -0.90
C -0.66 -0.23 -1.08
C -1.34 -1.55 -0.78
C 0.64 0.95 0.84
H 0.49 1.91 0.34
H -0.30 -0.28 -2.12

**C[C@H]1CCCC[C@H](OC[C@H]2C[C@H](O)[C@H](C#Cc3ccncn3)C2)C1, C20H28N2O2**

Rotational constants (GHz): 0.352, 0.098, 0.083

52
C[C@H]1CCCC[C@H](OC[C@H]2C[C@H](O)[C@H](C#Cc3ccncn3)C2)C1 C20H28N2O2
C 0.30 0.24 -4.34
C -1.58 -0.80 2.64
H -0.40 -2.37 -3.75
C -1.62 -0.13 -2.73
H -0.93 3.51 -4.32
H -3.18 2.07 0.12
H -1.85 3.29 -2.21
H -1.84 -1.85 2.51
N 2.83 -2.25 5.15
C 5.23 -2.66 3.94
C -1.82 1.44 1.68
H -2.16 -0.16 -3.68
C -0.12 -0.36 -3.00
C 0.30 1.76 -4.42
C 4.19 -2.16 3.19
H -0.30 2.49 -1.99
H -3.42 0.31 2.71
H 1.30 -0.11 -4.58
H 0.03 1.47 2.83
H -2.10 2.24 2.36
C -0.28 -0.44 1.89
H 0.54 2.05 -5.45
C 3.91 -2.72 5.77
C -1.26 2.41 -2.51
H -1.85 2.04 -4.56
O -1.65 0.92 -0.63
N 5.11 -2.95 5.24
C -0.33 1.10 1.87
H -3.05 1.30 -2.07
H -0.36 -0.17 -5.11
H -2.99 -0.30 1.11
C 0.90 -1.00 2.53
H -0.37 -0.81 0.87
C 2.97 -1.96 3.84
C 1.84 -1.44 3.15
C -1.97 1.15 -2.00
H 3.79 -2.95 6.82
H 1.10 2.16 -3.80
C -2.11 1.91 0.26
H 6.21 -2.84 3.50
H 0.30 1.50 1.08
H -0.71 -0.94 4.38
H -0.08 -2.30 -2.02
H -2.01 -0.94 -2.12
H -1.59 2.86 0.08
H 4.30 -1.94 2.14
C -2.59 0.14 2.02
O -1.48 -0.49 4.02
H 1.23 -2.05 -3.18
C 0.18 -1.85 -2.99
C -1.00 2.46 -4.01
H 0.45 0.11 -2.20